**Computed vibrations of CC(C)[C@@H]1OCC[C@@H]2COC(Br)(Br)[C@]21CN, C11H19Br2NO2 (isolated molecules, harmonic)**

Harmonic vibrations (cm^-1): 48, 57, 90, 117, 123, 144, 163, 194, 201, 208, 235, 253, 261, 278, 287, 290, 320, 327, 340, 362, 398, 409, 440, 471, 522, 582, 598, 662, 727, 746, 822, 854, 891, 892, 918, 927, 943, 956, 974, 984, 994, 997, 1041, 1071, 1097, 1099, 1120, 1131, 1146, 1152, 1174, 1183, 1201, 1213, 1223, 1256, 1260, 1289, 1333, 1342, 1345, 1364, 1380, 1382, 1388, 1400, 1408, 1416, 1430, 1437, 1442, 1493, 1497, 1499, 1506, 1511, 1513, 1521, 1533, 1664, 2986, 3010, 3020, 3029, 3036, 3045, 3049, 3050, 3080, 3104, 3106, 3113, 3114, 3118, 3121, 3142, 3159, 3493, 3579
Zero-point energy: 782.5 kJ/mol
Entropy at 298.15 K (vibrations below 60 cm^-1 counted as 60): 546.3 J/(mol K)
Rotational constants (GHz): 0.398, 0.306, 0.291